Bond strengths of c1coc(C2NC2c2ccco2)c1, calculated (isolated molecules, 298.15 K, ±0.02 eV)

bond: radicals formed, bond dissociation enthalpy (eV)
- C-C: [c]1ccco1 + [CH]1NC1c1ccco1, 5.106
- C-H: [c]1coc(C2NC2c2ccco2)c1 + [H], 5.190
- C-H: [c]1ccc(C2NC2c2ccco2)o1 + [H], 5.209
- C-H: c1coc([C]2NC2c2ccco2)c1 + [H], 4.183
- N-H: c1coc(C2[N]C2c2ccco2)c1 + [H], 4.195
- C-H: [c]1ccoc1C1NC1c1ccco1 + [H], 5.220